# Electron affinities of radicals (calculated, gas phase, 298.15 K, machine-learned potential, ±0.5 kcal/mol)

radical	anion	electron affinity (kcal/mol)
C=CC=CC=CC[NH]	C=CC=CC=CC[NH-]	27.6
[CH2]S(=O)C=CC=CC=C	C=CC=CC=CS([CH2-])=O	45.6